Enthalpies of homolysis of C#CCNC(=O)CCC#N (calculated, isolated molecules, 298.15 K, ±0.02 eV):

| bond | radicals formed | enthalpy of homolysis (eV) |
| --- | --- | --- |
| C-C | C#CCNC([CH2])=O + [CH2]C#N | 3.459 |
| C-H | C#C[CH]NC(=O)CCC#N + hydrogen atom ([H]) | 3.581 |
| C-N | C#C[CH2] + N#CCCC([NH])=O | 3.622 |
| C-C | C#CCN[C]=O + [CH2]CC#N | 3.866 |
| C-H | C#CCNC(=O)C[CH]C#N + hydrogen atom ([H]) | 4.051 |
| C-H | C#CCNC(=O)[CH]CC#N + hydrogen atom ([H]) | 4.157 |
| C-N | C#CC[NH] + N#CCC[C]=O | 4.240 |
| N-H | C#CC[N]C(=O)CCC#N + hydrogen atom ([H]) | 4.728 |
| C-C | [C]#C + [CH2]NC(=O)CCC#N | 5.049 |
| C-C | C#CCNC(=O)C[CH2] + [C]#N | 5.237 |
| C-H | [C]#CCNC(=O)CCC#N + hydrogen atom ([H]) | 5.805 |